# Bond strengths, calculated (gas phase, 298.15 K, ±0.5 kcal/mol)

## C#Cc1cc(CN)c(O)o1

bond	radicals formed	bond dissociation enthalpy (kcal/mol)
O-H	C#Cc1cc(CN)c([O])o1 + [H]	68.0
C-N	C#Cc1cc([CH2])c(O)o1 + [NH2]	78.6
C-H	C#Cc1cc([CH]N)c(O)o1 + [H]	86.5
N-H	C#Cc1cc(C[NH])c(O)o1 + [H]	100.3
C-C	C#Cc1c[c]c(O)o1 + [CH2]N	108.9
C-H	[C]#Cc1cc(CN)c(O)o1 + [H]	118.1
C-H	C#Cc1[c]c(CN)c(O)o1 + [H]	119.6
C-O	C#Cc1cc(CN)[c]o1 + [OH]	123.0
C-C	[C]#C + NCc1c[c]oc1O	148.1

## C#Cc1cc(CO)c(C(=O)OC)o1

bond	radicals formed	bond dissociation enthalpy (kcal/mol)
C-H	C#Cc1cc([CH]O)c(C(=O)OC)o1 + [H]	77.1
C-O	C#Cc1cc([CH2])c(C(=O)OC)o1 + [OH]	83.0
C-O	C#Cc1cc(CO)c(C([O])=O)o1 + [CH3]	90.9
C-H	C#Cc1cc(CO)c(C(=O)O[CH2])o1 + [H]	99.6
C-O	C#Cc1cc(CO)c([C]=O)o1 + C[O]	101.6
O-H	C#Cc1cc(C[O])c(C(=O)OC)o1 + [H]	106.7
C-C	C#Cc1c[c]c(C(=O)OC)o1 + [CH2]O	110.1
C-C	C#Cc1cc(CO)[c]o1 + CO[C]=O	116.1
C-H	C#Cc1[c]c(CO)c(C(=O)OC)o1 + [H]	120.9
C-H	[C]#Cc1cc(CO)c(C(=O)OC)o1 + [H]	127.2
C-C	[C]#C + COC(=O)c1o[c]cc1CO	146.0